Effects of one substituent, computed (gas phase, 298.15 K, ±0.5 kcal/mol)

Bond dissociation enthalpy:

| substituent | molecule | product | bond dissociation enthalpy (kcal/mol) |
| --- | --- | --- | --- |
| carbamoyl | NC(=O)c1ccnc(O)n1 | NC(=O)c1c[c]nc(O)n1 + [H] | 108.2 |
| methoxycarbonyl | COC(=O)c1ccnc(O)n1 | COC(=O)c1c[c]nc(O)n1 + [H] | 107.6 |
| acetoxy | CC(=O)Oc1ccnc(O)n1 | CC(=O)Oc1c[c]nc(O)n1 + [H] | 108.5 |
| aminomethyl | NCc1ccnc(O)n1 | NCc1c[c]nc(O)n1 + [H] | 107.4 |
| acetyl | CC(=O)c1ccnc(O)n1 | CC(=O)c1c[c]nc(O)n1 + [H] | 108.0 |
| cyano | N#Cc1ccnc(O)n1 | N#Cc1c[c]nc(O)n1 + [H] | 107.8 |
| nitro | O=[N+]([O-])c1ccnc(O)n1 | O=[N+]([O-])c1c[c]nc(O)n1 + [H] | 108.4 |
| carboxy | O=C(O)c1ccnc(O)n1 | O=C(O)c1c[c]nc(O)n1 + [H] | 108.6 |
| isopropyl | CC(C)c1ccnc(O)n1 | CC(C)c1c[c]nc(O)n1 + [H] | 107.2 |
| bromo | Oc1nccc(Br)n1 | Oc1n[c]cc(Br)n1 + [H] | 107.7 |
| vinyl | C=Cc1ccnc(O)n1 | C=Cc1c[c]nc(O)n1 + [H] | 107.5 |
| methylthio | CSc1ccnc(O)n1 | CSc1c[c]nc(O)n1 + [H] | 108.1 |
| dimethylamino | CN(C)c1ccnc(O)n1 | CN(C)c1c[c]nc(O)n1 + [H] | 107.9 |
| amino | Nc1ccnc(O)n1 | Nc1c[c]nc(O)n1 + [H] | 108.1 |
| cyclopropyl | Oc1nccc(C2CC2)n1 | Oc1n[c]cc(C2CC2)n1 + [H] | 107.7 |
| acetamido | CC(=O)Nc1ccnc(O)n1 | CC(=O)Nc1c[c]nc(O)n1 + [H] | 108.5 |
| trifluoromethyl | Oc1nccc(C(F)(F)F)n1 | Oc1n[c]cc(C(F)(F)F)n1 + [H] | 107.7 |
| ethynyl | C#Cc1ccnc(O)n1 | C#Cc1c[c]nc(O)n1 + [H] | 107.4 |
| benzyl | Oc1nccc(Cc2ccccc2)n1 | Oc1n[c]cc(Cc2ccccc2)n1 + [H] | 107.0 |
| chloro | Oc1nccc(Cl)n1 | Oc1n[c]cc(Cl)n1 + [H] | 107.9 |

| substituent | molecule | product | bond dissociation enthalpy (kcal/mol) |
| --- | --- | --- | --- |
| hydroxymethyl | Cc1ccc(CC(=O)NCCO)cc1 | Cc1ccc(CC(=O)[N]CCO)cc1 + [H] | 108.5 |
| carbamoyl | Cc1ccc(CC(=O)NCC(N)=O)cc1 | Cc1ccc(CC(=O)[N]CC(N)=O)cc1 + [H] | 109.0 |
| acetoxy | CC(=O)OCNC(=O)Cc1ccc(C)cc1 | CC(=O)OC[N]C(=O)Cc1ccc(C)cc1 + [H] | 110.8 |
| oxiranyl | Cc1ccc(CC(=O)NCC2CO2)cc1 | Cc1ccc(CC(=O)[N]CC2CO2)cc1 + [H] | 109.8 |
| methoxy | COCNC(=O)Cc1ccc(C)cc1 | COC[N]C(=O)Cc1ccc(C)cc1 + [H] | 109.0 |
| cyanomethyl | Cc1ccc(CC(=O)NCCC#N)cc1 | Cc1ccc(CC(=O)[N]CCC#N)cc1 + [H] | 110.2 |
| H | CNC(=O)Cc1ccc(C)cc1 | C[N]C(=O)Cc1ccc(C)cc1 + [H] | 107.8 |

Proton affinity:

| substituent | molecule | product | proton affinity (kcal/mol) |
| --- | --- | --- | --- |
| cyano | CC(=O)c1cc(C#N)[nH]n1 | CC(=O)c1cc(C#N)[nH][nH+]1 | 197.9 |
| H | CC(=O)c1cc[nH]n1 | CC(=O)c1cc[nH][nH+]1 | 211.0 |
| mercapto | CC(=O)c1cc(S)[nH]n1 | CC(=O)c1cc(S)[nH][nH+]1 | 210.7 |
| hydroxy | CC(=O)c1cc(O)[nH]n1 | CC(=O)c1cc(O)[nH][nH+]1 | 214.0 |
| trimethylsilyl | CC(=O)c1cc([Si](C)(C)C)[nH]n1 | CC(=O)c1cc([Si](C)(C)C)[nH][nH+]1 | 219.4 |
| phenyl | CC(=O)c1cc(-c2ccccc2)[nH]n1 | CC(=O)c1cc(-c2ccccc2)[nH][nH+]1 | 217.4 |
| amino | CC(=O)c1cc(N)[nH]n1 | CC(=O)c1cc(N)[nH][nH+]1 | 219.6 |
| cyclopropyl | CC(=O)c1cc(C2CC2)[nH]n1 | CC(=O)c1cc(C2CC2)[nH][nH+]1 | 218.5 |